## Electron affinities of radicals (calculated, isolated molecules, 298.15 K, machine-learned potential, ±2 kJ/mol)

{"radical": "CC(C)C1CCC[C](S(C)(=O)=O)N1", "anion": "CC(C)C1CCC[C-](S(C)(=O)=O)N1", "electron_affinity_kj_per_mol": 120.5}
{"radical": "CC(C)C1CCCC(O)[N]1", "anion": "CC(C)C1CCCC(O)[N-]1", "electron_affinity_kj_per_mol": 127.0}
{"radical": "CC(C)C1CCCC([O])N1", "anion": "CC(C)C1CCCC([O-])N1", "electron_affinity_kj_per_mol": 210.4}
{"radical": "[CH2]S(=O)(=O)C1CCCC(C(C)C)N1", "anion": "[CH2-]S(=O)(=O)C1CCCC(C(C)C)N1", "electron_affinity_kj_per_mol": 218.6}